Tautomeric equilibria, computed (gas phase, 298.15 K, ±0.5 to 0.9 kcal/mol)

| tautomer A | tautomer B | ΔH (A to B) (kcal/mol) | ΔG (A to B) (kcal/mol) |
| --- | --- | --- | --- |
| CC(O)=Nc1cc(N)c(CO)c(S(=O)(=O)NC(F)F)c1NN | CC(=O)Nc1cc(N)c(CO)c(S(=O)(=O)NC(F)F)c1NN | -9.7 | -10.2 |
| C=C(O)Nc1cc(N)c(CO)c(S(=O)(=O)NC(F)F)c1NN | CC(=O)Nc1cc(N)c(CO)c(S(=O)(=O)NC(F)F)c1NN | -22.8 | -24.3 |
| CN(CCl)C(O)=CS(C)=O | CN(CCl)C(=O)CS(C)=O | -13.3 | -14.2 |
| C=Cc1cc2c(o1)CC(=O)C=C2 | C=Cc1cc2ccc(O)cc2o1 | -14.0 | -13.3 |
| CN(C)C1=C(O)OCC1S | CN(C)C1C(=O)OCC1S | -20.8 | -20.6 |
| C#CC1=Nc2cc(=CC)ccc2=N1 | C#Cc1nc2ccc(C=C)cc2[nH]1 | -21.6 | -21.2 |
| C#Cc1nc2cc(C=C)ccc2[nH]1 | C#Cc1nc2ccc(C=C)cc2[nH]1 | -0.2 | -0.2 |
| C=C(O)OC(CB(O)O)C(=C)C | C=C(C)C(CB(O)O)OC(C)=O | -27.1 | -27.6 |